# Bonds broken and formed (computed, isolated molecules, 298.15 K, bond dissociation enthalpies in kJ/mol, machine-learned potential, ±2 kJ/mol)

CP(C)CCCCF + bromine, BrBr -> FCBr + CP(C)CCCBr: ΔH -14 kJ/mol
  broken: C-C in CP(C)CCCCF 385, Br-Br in bromine, BrBr 192
  formed: C-Br in FCBr 292, C-Br in CP(C)CCCBr 299